Conformers, calculated (isolated molecules, atoms numbered as in the SMILES, hydrogens last, ±0.004 eV)

**C[S@](=O)[C@H](C=O)/C=C\c1ccc(N)cc1**

conformer: shape, energy above the lowest (eV)
1: C1-S2-C4-C5 67°; S2-C4-C5-O6 -101°; S2-C4-C7-C8 -95°; C7-C8-C9-C10 -144°; C11-C12-N13-H25 26°, 0.000
2: C1-S2-C4-C5 -175°; S2-C4-C5-O6 124°; S2-C4-C7-C8 -134°; C7-C8-C9-C10 -36°; C11-C12-N13-H25 -25°, 0.020
3: C1-S2-C4-C5 -174°; S2-C4-C5-O6 122°; S2-C4-C7-C8 -135°; C7-C8-C9-C10 -36°; C11-C12-N13-H25 158°, 0.025
4: C1-S2-C4-C5 60°; S2-C4-C5-O6 -108°; S2-C4-C7-C8 -70°; C7-C8-C9-C10 -48°; C11-C12-N13-H25 27°, 0.064

**C[S@](=O)[C@H](C=O)/C=C/c1ccc([N+](=O)[O-])cc1**

1: C1-S2-C4-C5 64°; S2-C4-C5-O6 -104°; S2-C4-C7-C8 -78°; C7-C8-C9-C10 -170°; C11-C12-N13-O14 -179°, 0.000
2: C1-S2-C4-C5 -173°; S2-C4-C5-O6 112°; S2-C4-C7-C8 -125°; C7-C8-C9-C10 164°; C11-C12-N13-O14 179°, 0.055

**C[S@](=O)[C@H](C=O)/C=C\c1ccc([N+](=O)[O-])cc1**

1: C1-S2-C4-C5 66°; S2-C4-C5-O6 -101°; S2-C4-C7-C8 -95°; C7-C8-C9-C10 41°; C11-C12-N13-O14 1°, 0.000
2: C1-S2-C4-C5 -174°; S2-C4-C5-O6 128°; S2-C4-C7-C8 -136°; C7-C8-C9-C10 -39°; C11-C12-N13-O14 -179°, 0.018
3: C1-S2-C4-C5 62°; S2-C4-C5-O6 -108°; S2-C4-C7-C8 -75°; C7-C8-C9-C10 -55°; C11-C12-N13-O14 -1°, 0.054

**C[S@](=O)[C@@H](C=O)/C=C\c1ccc([N+](=O)[O-])cc1**

1: C1-S2-C4-C5 -81°; S2-C4-C5-O6 92°; S2-C4-C7-C8 104°; C7-C8-C9-C10 -44°; C11-C12-N13-O14 180°, 0.000
2: C1-S2-C4-C5 -80°; S2-C4-C5-O6 29°; S2-C4-C7-C8 106°; C7-C8-C9-C10 135°; C11-C12-N13-O14 0°, 0.036
3: C1-S2-C4-C5 54°; S2-C4-C5-O6 -121°; S2-C4-C7-C8 134°; C7-C8-C9-C10 40°; C11-C12-N13-O14 178°, 0.040
4: C1-S2-C4-C5 164°; S2-C4-C5-O6 131°; S2-C4-C7-C8 118°; C7-C8-C9-C10 49°; C11-C12-N13-O14 -1°, 0.089
5: C1-S2-C4-C5 165°; S2-C4-C5-O6 144°; S2-C4-C7-C8 130°; C7-C8-C9-C10 -136°; C11-C12-N13-O14 -1°, 0.092

**C[S@](=O)[C@H](C=O)/C=C/c1cccs1**

1: C1-S2-C4-C5 66°; S2-C4-C5-O6 -103°; S2-C4-C7-C8 -82°; C7-C8-C9-C10 179°, 0.000
2: C1-S2-C4-C5 66°; S2-C4-C5-O6 -103°; S2-C4-C7-C8 -80°; C7-C8-C9-C10 -6°, 0.048
3: C1-S2-C4-C5 -177°; S2-C4-C5-O6 108°; S2-C4-C7-C8 -127°; C7-C8-C9-C10 176°, 0.060
4: C1-S2-C4-C5 60°; S2-C4-C5-O6 -102°; S2-C4-C7-C8 106°; C7-C8-C9-C10 -178°, 0.078
5: C1-S2-C4-C5 -176°; S2-C4-C5-O6 108°; S2-C4-C7-C8 -122°; C7-C8-C9-C10 -8°, 0.098

**C[S@](=O)[C@H](C=O)/C=C\c1cccs1**

1: C1-S2-C4-C5 66°; S2-C4-C5-O6 -101°; S2-C4-C7-C8 -91°; C7-C8-C9-C10 33°, 0.000
2: C1-S2-C4-C5 -175°; S2-C4-C5-O6 124°; S2-C4-C7-C8 -140°; C7-C8-C9-C10 -31°, 0.025
3: C1-S2-C4-C5 59°; S2-C4-C5-O6 -110°; S2-C4-C7-C8 -67°; C7-C8-C9-C10 -38°, 0.070